Reaction enthalpies from bond strengths, computed (gas phase, 298.15 K, bond dissociation enthalpies in kJ/mol, ±3 kJ/mol)

NC(=O)N1CCN(c2ccccc2)CC1 + methane, C → CNC(=O)N1CCN(c2ccccc2)CC1 + hydrogen, [H][H]
Broken: N-H in NC(=O)N1CCN(c2ccccc2)CC1 445.5, C-H in methane, C 438.0
Formed: N-C in CNC(=O)N1CCN(c2ccccc2)CC1 360.7, H-H in hydrogen, [H][H] 435.4
ΔH = 883.5 - 796.1 = 87.4 kJ/mol